Distorted molecules, calculated positions (Å) and forces (kcal/mol/Å, ±0.2). Atoms in the order of the SMILES, hydrogens last

**CO[C@@H]1C=CC2=CC=C[C@@H]21**

Energy above the relaxed shape: 29.4 kcal/mol

20
positions, forces
C 1.087 -1.076 1.437 50.4 3.5 -96.6
O 0.714 -1.947 0.325 2.8 5.2 45.7
C 0.329 -1.305 -0.800 -8.0 64.3 -48.1
C 1.489 -0.359 -1.412 -127.6 26.3 56.4
C 1.176 0.942 -1.261 -64.8 -27.2 39.7
C -0.199 1.099 -0.540 73.5 -14.5 -58.6
C -0.806 1.948 0.310 -9.4 -83.9 -29.2
C -1.850 1.147 0.878 -51.0 -12.8 41.5
C -1.882 -0.133 0.399 -1.4 20.3 11.8
C -0.889 -0.222 -0.680 37.2 -6.0 11.4
H 1.972 -0.455 1.130 -7.5 -21.4 10.7
H 1.257 -1.745 2.175 18.4 -37.8 58.2
H 0.393 -0.370 1.669 -59.1 36.0 14.8
H 0.041 -2.065 -1.507 0.1 -7.5 -6.1
H 2.309 -0.778 -1.764 85.8 -36.6 -38.6
H 1.780 1.757 -1.432 30.3 36.1 -13.8
H -0.574 2.897 0.517 20.3 76.0 21.1
H -2.555 1.494 1.668 14.2 -3.8 -17.5
H -2.602 -0.879 0.634 -9.7 -7.4 5.2
H -1.463 -0.157 -1.607 5.5 -8.6 -8.0

**O/N=C(\CB(O)O)C1CCC1**

Energy above the relaxed shape: 10.1 kcal/mol

23
positions, forces
O -0.640 -1.184 -2.599 -4.8 0.6 24.5
N -0.177 -0.013 -1.898 12.3 6.1 -29.8
C -0.610 0.065 -0.714 -16.4 -1.9 12.5
C -1.511 -0.997 -0.105 -6.6 35.6 18.4
B -0.756 -2.272 0.333 19.4 -14.7 22.9
O -0.782 -2.661 1.663 -7.9 10.6 -20.5
O 0.012 -2.975 -0.533 1.6 -9.4 3.0
C -0.179 1.286 0.124 -3.3 -74.8 -19.2
C 0.722 0.879 1.310 7.7 -5.2 23.8
C 1.465 2.190 1.080 16.6 27.7 -21.9
C 0.887 2.216 -0.403 43.7 -65.7 36.6
H -0.268 -1.070 -3.466 6.4 5.5 -9.3
H -1.996 -0.546 0.767 0.8 -2.9 -1.0
H -2.304 -1.276 -0.781 -3.8 0.2 -11.8
H -0.288 -3.467 1.786 4.9 -6.6 1.2
H -0.027 -2.616 -1.423 -1.8 3.1 -3.5
H -1.076 1.729 0.478 -16.3 18.1 7.3
H 0.263 0.690 2.308 6.4 4.4 -18.2
H 1.424 0.052 1.093 -14.8 3.8 -4.0
H 1.000 3.033 1.584 2.1 -1.2 9.1
H 2.572 2.239 1.202 -20.1 -2.8 -0.2
H 1.560 1.655 -1.083 -10.7 11.0 6.4
H 0.574 3.095 -0.803 -15.4 58.6 -26.4